Electron affinities of radicals (computed, isolated molecules, 298.15 K, from a machine-learned potential, ±2 kJ/mol)

| radical | anion | electron affinity (kJ/mol) |
| --- | --- | --- |
| C[CH]C(=O)COC(C)=O | C[CH-]C(=O)COC(C)=O | 189 |
| CCC(=O)[CH]OC(C)=O | CCC(=O)[CH-]OC(C)=O | 185 |
| [CH2]C(=O)OCC(=O)CC | [CH2-]C(=O)OCC(=O)CC | 209 |
| [O]c1c[nH]c(Br)n1 | [O-]c1c[nH]c(Br)n1 | 190 |
| OC1=C[N]C(Br)=N1 | Oc1c[n-]c(Br)n1 | 253 |
| CC(C)C1CCN(C[O])CC1 | CC(C)C1CCN(C[O-])CC1 | 198 |
| [O]Nc1nc(Cl)c(F)nc1C#COC(F)(F)F | [O-]Nc1nc(Cl)c(F)nc1C#COC(F)(F)F | 204 |
| O[N]c1nc(Cl)c(F)nc1C#COC(F)(F)F | O[N-]c1nc(Cl)c(F)nc1C#COC(F)(F)F | 261 |
| C=Cc1cc(CC)ccc1[O] | C=Cc1cc(CC)ccc1[O-] | 221 |